Calculated enthalpies of isomers of C16H20N6O (isolated molecules, 298.15 K, ±1.4 kJ/mol)

isomer: enthalpy above the lowest of these (kJ/mol)
- Cc1ccc(/C=N/O)c(/C=N/c2ccc(N)c(N(C)C)n2)c1N: 0
- Cc1ccc(/C=N\O)c(/C=N/c2ccc(N)c(N(C)C)n2)c1N: 6
- Cc1ccc(/C=N/O)c(/C=N\c2ccc(N)c(N(C)C)n2)c1N: 28
- Cc1ccc(/C=N\O)c(/C=N\c2ccc(N)c(N(C)C)n2)c1N: 36